Enthalpies of homolysis, computed (gas phase, 298.15 K, some bonds left out, ±0.5 kcal/mol)

CC(C)C1COC(F)C1:

bond: radicals formed | enthalpy of homolysis (kcal/mol)
C-C: [CH3] + C[CH]C1COC(F)C1 | 88.6
C-C: C[CH]C + FC1C[CH]CO1 | 86.6
C-F: CC(C)C1C[CH]OC1 + [F] | 117.8
C-H: [CH2]C(C)C1COC(F)C1 + [H] | 102.1
C-H: C[C](C)C1COC(F)C1 + [H] | 98.0
C-H: CC(C)[C]1COC(F)C1 + [H] | 97.6
C-H: CC(C)C1[CH]OC(F)C1 + [H] | 95.8
C-H: CC(C)C1CO[C](F)C1 + [H] | 100.3
C-H: CC(C)C1[CH]C(F)OC1 + [H] | 100.1

CC(C)C1COC(N)C1:

C-C: [CH3] + C[CH]C1COC(N)C1 | 88.4
C-C: C[CH]C + NC1C[CH]CO1 | 85.9
C-N: CC(C)C1C[CH]OC1 + [NH2] | 87.6
C-H: [CH2]C(C)C1COC(N)C1 + [H] | 101.9
C-H: C[C](C)C1COC(N)C1 + [H] | 97.7
C-H: CC(C)[C]1COC(N)C1 + [H] | 97.1
C-H: CC(C)C1[CH]OC(N)C1 + [H] | 94.3
C-H: CC(C)C1CO[C](N)C1 + [H] | 93.6
N-H: CC(C)C1COC([NH])C1 + [H] | 102.2
C-H: CC(C)C1[CH]C(N)OC1 + [H] | 99.2

CC(C)C1COC(N=[N+]=[N-])C1:

C-C: [CH3] + C[CH]C1COC(N=[N+]=[N-])C1 | 88.6
C-C: C[CH]C + [N-]=[N+]=NC1C[CH]CO1 | 86.6
C-N: CC(C)C1C[CH]OC1 + [N]=[N+]=[N-] | 73.1
C-H: [CH2]C(C)C1COC(N=[N+]=[N-])C1 + [H] | 102.0
C-H: C[C](C)C1COC(N=[N+]=[N-])C1 + [H] | 97.6
C-H: CC(C)[C]1COC(N=[N+]=[N-])C1 + [H] | 97.4
C-H: CC(C)C1[CH]OC(N=[N+]=[N-])C1 + [H] | 95.2
C-H: CC(C)C1CO[C](N=[N+]=[N-])C1 + [H] | 91.5
C-H: CC(C)C1[CH]C(N=[N+]=[N-])OC1 + [H] | 100.3

CC(C)C1COC(OO)C1:

C-C: [CH3] + C[CH]C1COC(OO)C1 | 88.6
C-C: C[CH]C + OOC1C[CH]CO1 | 86.6
C-O: CC(C)C1C[CH]OC1 + [O]O | 75.0
O-O: CC(C)C1COC([O])C1 + [OH] | 45.4
C-H: [CH2]C(C)C1COC(OO)C1 + [H] | 102.2
C-H: C[C](C)C1COC(OO)C1 + [H] | 97.7
C-H: CC(C)[C]1COC(OO)C1 + [H] | 97.4
C-H: CC(C)C1[CH]OC(OO)C1 + [H] | 95.7
O-H: CC(C)C1COC(O[O])C1 + [H] | 88.1
C-H: CC(C)C1[CH]C(OO)OC1 + [H] | 99.6

CC(C)C1COC(OP(=O)(O)O)C1:

C-C: [CH3] + C[CH]C1COC(OP(=O)(O)O)C1 | 88.6
C-C: C[CH]C + O=P(O)(O)OC1C[CH]CO1 | 87.5
C-O: CC(C)C1C[CH]OC1 + [O]P(=O)(O)O | 98.0
O-P: CC(C)C1COC([O])C1 + O=[P](O)O | 114.0
O-P: CC(C)C1COC(O[P](=O)O)C1 + [OH] | 125.2
C-H: [CH2]C(C)C1COC(OP(=O)(O)O)C1 + [H] | 102.2
C-H: C[C](C)C1COC(OP(=O)(O)O)C1 + [H] | 97.7
C-H: CC(C)[C]1COC(OP(=O)(O)O)C1 + [H] | 97.8
C-H: CC(C)C1[CH]OC(OP(=O)(O)O)C1 + [H] | 96.4
C-H: CC(C)C1CO[C](OP(=O)(O)O)C1 + [H] | 98.8
O-H: CC(C)C1COC(OP([O])(=O)O)C1 + [H] | 115.5
C-H: CC(C)C1[CH]C(OP(=O)(O)O)OC1 + [H] | 101.1

CC(C)C1COC(OS(C)(=O)=O)C1:

C-C: [CH3] + C[CH]C1COC(OS(C)(=O)=O)C1 | 89.0
C-C: C[CH]C + CS(=O)(=O)OC1C[CH]CO1 | 86.9
C-O: CC(C)C1C[CH]OC1 + CS([O])(=O)=O | 92.5
O-S: CC(C)C1COC([O])C1 + C[S](=O)=O | 82.2
C-S: CC(C)C1COC(O[S](=O)=O)C1 + [CH3] | 79.1
C-H: [CH2]C(C)C1COC(OS(C)(=O)=O)C1 + [H] | 102.2
C-H: C[C](C)C1COC(OS(C)(=O)=O)C1 + [H] | 98.3
C-H: CC(C)[C]1COC(OS(C)(=O)=O)C1 + [H] | 97.7
C-H: CC(C)C1[CH]OC(OS(C)(=O)=O)C1 + [H] | 95.9
C-H: CC(C)C1CO[C](OS(C)(=O)=O)C1 + [H] | 101.4
C-H: [CH2]S(=O)(=O)OC1CC(C(C)C)CO1 + [H] | 104.8
C-H: CC(C)C1[CH]C(OS(C)(=O)=O)OC1 + [H] | 100.0

CC(C)C1COC(P(=O)(O)O)C1:

C-C: [CH3] + C[CH]C1COC(P(=O)(O)O)C1 | 88.4
C-C: C[CH]C + O=P(O)(O)C1C[CH]CO1 | 87.5
C-P: CC(C)C1C[CH]OC1 + O=[P](O)O | 84.6
O-P: CC(C)C1COC([P](=O)O)C1 + [OH] | 120.9
C-H: [CH2]C(C)C1COC(P(=O)(O)O)C1 + [H] | 102.1
C-H: C[C](C)C1COC(P(=O)(O)O)C1 + [H] | 97.8
C-H: CC(C)[C]1COC(P(=O)(O)O)C1 + [H] | 97.7
C-H: CC(C)C1[CH]OC(P(=O)(O)O)C1 + [H] | 95.9
C-H: CC(C)C1CO[C](P(=O)(O)O)C1 + [H] | 91.1
O-H: CC(C)C1COC(P([O])(=O)O)C1 + [H] | 115.6
C-H: CC(C)C1[CH]C(P(=O)(O)O)OC1 + [H] | 98.7

CC(C)C1COC(S(C)(=O)=O)C1:

C-C: [CH3] + C[CH]C1COC(S(C)(=O)=O)C1 | 88.8
C-C: C[CH]C + CS(=O)(=O)C1C[CH]CO1 | 87.1
C-S: CC(C)C1C[CH]OC1 + C[S](=O)=O | 68.7
C-S: CC(C)C1COC([S](=O)=O)C1 + [CH3] | 70.9
C-H: [CH2]C(C)C1COC(S(C)(=O)=O)C1 + [H] | 102.3
C-H: C[C](C)C1COC(S(C)(=O)=O)C1 + [H] | 97.9
C-H: CC(C)[C]1COC(S(C)(=O)=O)C1 + [H] | 97.1
C-H: CC(C)C1[CH]OC(S(C)(=O)=O)C1 + [H] | 97.2
C-H: CC(C)C1CO[C](S(C)(=O)=O)C1 + [H] | 95.2
C-H: [CH2]S(=O)(=O)C1CC(C(C)C)CO1 + [H] | 104.6
C-H: CC(C)C1[CH]C(S(C)(=O)=O)OC1 + [H] | 98.0